## Computed conformers (isolated molecules, atoms numbered as in the SMILES, hydrogens last, machine-learned potential, ±0.1 kcal/mol)

### CC(=O)CCC(=S)C1CCC1

conformer: shape | ΔE (kcal/mol)
- 1: C1-C2-C4-C5 160°; C2-C4-C5-C6 -66°; C4-C5-C6-S7 -16°; C5-C6-C8-C9 -72° | 0.00
- 2: C1-C2-C4-C5 -169°; C2-C4-C5-C6 65°; C4-C5-C6-S7 31°; C5-C6-C8-C9 -60° | 0.54
- 3: C1-C2-C4-C5 160°; C2-C4-C5-C6 -67°; C4-C5-C6-S7 -18°; C5-C6-C8-C9 -75° | 1.25
- 4: C1-C2-C4-C5 164°; C2-C4-C5-C6 -83°; C4-C5-C6-S7 -100°; C5-C6-C8-C9 157° | 2.81
- 5: C1-C2-C4-C5 -170°; C2-C4-C5-C6 -175°; C4-C5-C6-S7 -105°; C5-C6-C8-C9 -126° | 3.01

### NC[C@H]1NC[C@H](O)[C@H]1/C=C\c1ccc(O)cc1NO

- 1: H20-N1-C2-C3 61°; N1-C2-C3-N4 -55°; C5-C6-O7-H29 77°; C6-C8-C9-C10 -118°; C9-C10-C11-C12 -94°; hydrogen bond N18-H···O7 2.08 Å | 0.00
- 2: H20-N1-C2-C3 46°; N1-C2-C3-N4 -51°; C5-C6-O7-H29 -57°; C6-C8-C9-C10 -127°; C9-C10-C11-C12 -111°; hydrogen bond O7-H···O19 2.06 Å | 0.65
- 3: H20-N1-C2-C3 71°; N1-C2-C3-N4 58°; C5-C6-O7-H29 -163°; C6-C8-C9-C10 -116°; C9-C10-C11-C12 -103° | 1.08
- 4: H20-N1-C2-C3 -173°; N1-C2-C3-N4 62°; C5-C6-O7-H29 174°; C6-C8-C9-C10 10°; C9-C10-C11-C12 102° | 2.33
- 5: H20-N1-C2-C3 -174°; N1-C2-C3-N4 178°; C5-C6-O7-H29 66°; C6-C8-C9-C10 15°; C9-C10-C11-C12 -95°; hydrogen bond N18-H···N4 2.03 Å | 3.48

### NC[C@H]1NC[C@H](O)[C@@H]1/C=C/c1ccc(O)cc1NO

- 1: H20-N1-C2-C3 -55°; N1-C2-C3-N4 177°; C5-C6-O7-H29 -173°; C6-C8-C9-C10 116°; C9-C10-C11-C12 86°; hydrogen bond O19-H···N1 1.89 Å | 0.00
- 2: H20-N1-C2-C3 159°; N1-C2-C3-N4 -60°; C5-C6-O7-H29 55°; C6-C8-C9-C10 129°; C9-C10-C11-C12 -37° | 1.50
- 3: H20-N1-C2-C3 -168°; N1-C2-C3-N4 66°; C5-C6-O7-H29 178°; C6-C8-C9-C10 118°; C9-C10-C11-C12 -35° | 1.90
- 4: H20-N1-C2-C3 -178°; N1-C2-C3-N4 -53°; C5-C6-O7-H29 -131°; C6-C8-C9-C10 31°; C9-C10-C11-C12 -66°; hydrogen bond O19-H···O7 2.13 Å | 2.10
- 5: H20-N1-C2-C3 68°; N1-C2-C3-N4 172°; C5-C6-O7-H29 176°; C6-C8-C9-C10 113°; C9-C10-C11-C12 36° | 4.00

### CCNc1ccccc1Oc1cccc2ccccc12

- 1: C1-C2-N3-C4 172°; C2-N3-C4-C5 17°; C8-C9-O10-C11 97°; C9-O10-C11-C12 -7° | 0.00
- 2: C1-C2-N3-C4 -172°; C2-N3-C4-C5 -21°; C8-C9-O10-C11 99°; C9-O10-C11-C12 -8° | 0.09
- 3: C1-C2-N3-C4 -64°; C2-N3-C4-C5 -30°; C8-C9-O10-C11 102°; C9-O10-C11-C12 -9° | 0.29
- 4: C1-C2-N3-C4 173°; C2-N3-C4-C5 20°; C8-C9-O10-C11 21°; C9-O10-C11-C12 -106° | 0.80
- 5: C1-C2-N3-C4 -171°; C2-N3-C4-C5 -21°; C8-C9-O10-C11 -11°; C9-O10-C11-C12 104° | 0.84

### Cc1nn[nH]c1CO

- 1: N5-C6-C7-O8 44°; C6-C7-O8-H15 63° | 0.00
- 2: N5-C6-C7-O8 0°; C6-C7-O8-H15 -179° | 0.59
- 3: N5-C6-C7-O8 112°; C6-C7-O8-H15 -50° | 1.67

### C=CC[C@H](C)[C@]12CCC[C@@]1(N)CC[C@@H](C)C2

- 1: C1-C2-C3-C4 -115°; C2-C3-C4-C5 -69°; C3-C4-C6-C7 -65°; C9-C10-N11-H32 -54°; C4 on C6 axial; C7 on C6 equatorial; C9 on C10 axial; N11 on C10 equatorial; C15 on C14 equatorial | 0.00
- 2: C1-C2-C3-C4 -132°; C2-C3-C4-C5 -170°; C3-C4-C6-C7 -75°; C9-C10-N11-H32 177°; C4 on C6 axial; C7 on C6 equatorial; C9 on C10 axial; N11 on C10 equatorial; C15 on C14 equatorial | 0.74
- 3: C1-C2-C3-C4 103°; C2-C3-C4-C5 -171°; C3-C4-C6-C7 -76°; C9-C10-N11-H32 -54°; C4 on C6 axial; C7 on C6 equatorial; C9 on C10 axial; N11 on C10 equatorial; C15 on C14 equatorial | 1.78
- 4: C1-C2-C3-C4 -120°; C2-C3-C4-C5 -85°; C3-C4-C6-C7 46°; C9-C10-N11-H32 71° | 2.51
- 5: C1-C2-C3-C4 124°; C2-C3-C4-C5 -66°; C3-C4-C6-C7 156°; C9-C10-N11-H32 66°; C4 on C6 axial; C7 on C6 equatorial; C9 on C10 axial; N11 on C10 equatorial; C15 on C14 equatorial | 2.80